# Computed geometry (gas phase, Å, at the energy minimum)

35
C10H18F3NO2Si
C 1.085 1.514 -2.287
C -1.001 -1.143 1.838
H -2.227 0.617 2.255
H 0.612 2.452 -1.997
H 1.295 2.070 0.923
H -0.516 0.959 1.965
H -2.132 2.779 -1.871
Si 1.225 0.327 -0.842
H -1.915 -1.747 1.862
C -1.578 0.407 0.173
O -2.202 1.863 -1.571
H 2.031 0.558 1.487
F -1.094 -1.219 4.179
H -2.541 -0.047 -0.080
F 0.817 -0.727 3.315
C -0.285 -1.452 3.134
C -0.999 -1.257 -1.638
H 3.380 -0.682 -1.460
H 2.407 -1.827 -0.539
H -1.280 -0.570 -2.435
C 2.370 -1.070 -1.322
F 0.070 -2.743 3.188
O -1.108 2.777 0.156
H 2.087 1.753 -2.650
H 0.526 1.088 -3.121
C -0.462 -0.494 -0.430
H -0.234 -2.395 0.400
H -1.887 -1.831 -1.357
H 2.074 -1.549 -2.256
H -0.256 -1.951 -2.034
H 2.910 1.616 0.381
C 1.921 1.226 0.634
C -1.590 1.807 -0.370
C -1.354 0.328 1.675
N -0.148 -1.433 0.696

Structure: C[C@]1([Si](C)(C)C)N[C@@H](C(F)(F)F)C[C@H]1C(=O)O

35
C10H18F3NO2Si
O 1.750 -1.053 -2.897
H 1.333 1.795 2.768
H 0.272 -0.814 3.805
H 2.582 -1.978 1.333
F -3.001 2.816 -1.446
C -1.754 0.864 -1.072
H 1.574 0.570 -1.128
Si 0.819 -0.223 1.473
H -2.091 -0.941 -0.169
H -0.401 1.946 -2.392
C -0.146 -1.065 2.829
H -0.116 2.201 -0.663
H -0.127 -2.151 2.733
H 1.648 -1.542 -3.724
H -0.544 -2.362 -1.365
H -0.118 2.052 1.800
H -1.186 -0.737 2.812
H 3.127 -0.488 0.565
H -2.217 0.459 -1.975
C 2.567 -0.891 1.412
H 1.484 2.144 1.053
O -0.390 -0.612 -3.386
C -0.044 -0.601 -0.189
C 0.553 -0.484 -2.646
F -2.262 2.523 0.556
H 3.109 -0.619 2.320
C 0.549 0.270 -1.343
C 0.880 1.615 1.792
H 1.040 -2.448 -0.578
N -1.464 -0.155 -0.073
C -0.399 1.468 -1.416
C -2.725 1.884 -0.522
H -0.430 -2.654 0.371
F -3.884 1.311 -0.176
C 0.013 -2.104 -0.460

Structure: C[C@]1([Si](C)(C)C)N[C@@H](C(F)(F)F)C[C@@H]1C(=O)O

28
C8H16BrN3
H -0.254 1.923 -2.214
N 0.969 1.971 1.779
H 0.076 2.396 1.998
H 1.331 1.171 -2.033
C -0.037 -0.190 0.175
C -1.348 -1.988 1.012
C -0.302 -0.286 -2.175
C 1.167 1.967 0.342
H -2.364 -2.135 1.371
H 2.169 1.557 0.142
H -0.718 -2.759 1.459
H -2.125 -2.402 -0.857
C 1.292 -0.959 0.226
N 0.120 1.184 -0.270
H 1.693 2.510 2.234
Br -2.292 0.626 1.831
H -0.976 -0.198 -3.024
C -0.991 -0.696 -0.891
H 1.876 -0.786 -0.678
C -0.817 -0.592 1.426
C 0.275 1.094 -1.746
H -0.225 -0.605 2.333
H 0.491 -0.985 -2.437
H 1.873 -0.611 1.079
H 1.127 2.960 -0.122
H -1.888 -0.071 -0.798
N -1.252 -2.066 -0.477
H 1.132 -2.030 0.317

Structure: C[C@]12[C@@H](Br)CN[C@@H]1CCN2CN

28
C8H16BrN3
H -2.328 -1.017 -0.795
H 0.570 0.406 -2.140
C 2.401 -0.295 1.033
C 0.567 -0.435 -1.448
H 1.845 -2.118 0.274
H 2.787 -0.043 2.019
C 1.416 0.829 0.565
N -1.127 0.485 0.155
C -1.916 -0.779 0.193
H 1.555 -0.891 -1.508
C -0.948 -1.903 0.656
H -1.584 1.095 -1.830
C 0.253 0.044 -0.033
H -1.238 3.104 0.250
H -2.756 -0.651 0.874
C -1.698 1.436 -0.793
N 1.634 -1.566 1.096
H 3.246 -0.389 0.355
Br 2.338 2.111 -0.583
H -1.342 -2.469 1.496
H 1.062 1.425 1.401
C 0.270 -1.082 1.011
H -0.206 2.811 -0.972
H -2.769 1.463 -0.584
H 0.056 -0.587 1.964
H -0.170 -1.158 -1.795
N -1.180 2.776 -0.705
H -0.739 -2.600 -0.154

Structure: C[C@]12[C@@H](CCN1CN)NC[C@H]2Br

30
C10H16ClNO2
C -0.399 1.480 1.039
C -0.569 -0.519 -2.677
H 1.688 0.745 1.159
H -0.012 -2.518 1.084
H -1.628 -1.366 -0.318
H -2.125 0.479 -1.809
O 0.600 2.820 2.703
C 0.861 0.775 0.453
H 0.705 2.905 3.659
C -1.082 -0.411 -0.314
C -1.585 0.543 0.762
H -0.759 -0.021 -3.627
C 1.160 -1.274 -1.081
C 0.394 -0.639 0.080
C 0.462 -1.559 1.299
H 0.876 -2.325 -1.144
C -0.211 1.759 2.506
H -1.852 0.005 1.669
H -0.526 2.440 0.545
Cl 2.930 -1.304 -0.742
H -0.034 -1.118 2.162
O -0.673 1.128 3.423
H -2.468 1.089 0.427
N -1.158 0.266 -1.604
C 0.926 -0.614 -2.426
H 1.419 -1.197 -3.203
H -0.997 -1.532 -2.738
H 1.501 -1.743 1.568
H 1.200 1.319 -0.425
H 1.357 0.387 -2.432

Structure: C[C@]12C[C@H](C(=O)O)C[C@H]1NCC[C@H]2Cl

30
C10H16ClNO2
C -1.443 -0.597 -1.383
H -2.195 0.897 -0.002
C -0.263 0.129 0.619
H 1.859 0.540 2.379
O -2.302 -2.771 -0.736
C -1.673 -0.056 0.049
Cl -0.849 2.758 1.288
H -0.143 -2.044 0.583
H -2.268 -0.748 0.642
H 1.575 2.264 2.602
H 0.276 -0.160 -2.695
H -1.987 0.007 -2.109
C -1.904 -2.014 -1.583
C 1.436 1.431 1.914
H 2.452 0.819 -1.203
H -0.154 -1.357 2.191
C 2.172 1.714 0.608
H -2.085 -3.300 -2.925
C 0.231 -1.214 1.179
C 0.082 -0.472 -1.671
H 1.839 2.683 0.216
H -0.535 0.887 2.634
H 1.316 -1.267 1.200
H 3.241 1.782 0.806
N 1.940 0.630 -0.351
C 0.519 0.544 -0.633
H 0.598 -1.418 -1.505
C -0.058 1.187 1.703
O -1.797 -2.380 -2.880
H 0.118 1.525 -0.937

Structure: C[C@]12C[C@H](C(=O)O)C[C@@H]1NCC[C@H]2Cl